Enthalpies of isomers of C13H27N3O, computed (gas phase, 298.15 K, ±0.3 kcal/mol)

isomer,enthalpy above the lowest of these (kcal/mol)
CC(=O)NCC(C)(C)[C@@H]1C[C@@H](CN)CCCN1,1.1
CC(=O)NCC(C)(C)[C@@H]1C[C@H](CN)CCCN1,0.0